Distorted molecules, calculated positions (Å) and forces (eV/Å, ±0.009). Atoms in the order of the SMILES, hydrogens last

## O=[N+]([O-])c1ccc(CSCB(O)O)cc1

Energy above the relaxed shape: 7.415 eV

Positions:
O1 0.108 -2.089 -3.474
N2 1.126 -2.198 -2.980
O3 1.720 -3.264 -2.642
C4 0.930 -1.127 -1.581
C5 1.704 -1.266 -0.672
C6 1.794 -0.412 0.402
C7 1.029 0.785 0.280
C8 0.988 1.842 1.264
S9 0.028 1.489 2.619
C10 -1.796 1.235 1.795
B11 -2.028 0.032 1.116
O12 -1.378 -1.202 1.268
O13 -3.179 0.047 -0.061
C14 0.195 0.927 -0.973
C15 0.109 0.033 -1.961
H16 2.539 -2.146 -0.554
H17 2.307 -0.324 1.312
H18 0.468 2.841 0.961
H19 1.966 2.027 1.798
H20 -2.509 1.271 2.764
H21 -1.868 2.216 1.188
H22 -0.648 -1.115 2.002
H23 -3.166 -0.949 -0.300
H24 -0.482 1.882 -1.070
H25 -0.547 0.086 -2.994

Forces:
O1 -5.089 -0.314 -5.654
N2 3.345 -1.483 8.697
O3 -0.001 1.520 -1.882
C4 -5.935 2.411 -11.971
C5 10.140 -5.237 9.109
C6 -2.958 5.169 0.198
C7 -0.679 -2.062 -4.111
C8 0.426 3.208 -0.195
S9 -3.856 -1.933 2.463
C10 1.550 7.017 4.678
B11 -2.723 -6.441 -6.169
O12 0.798 1.903 1.925
O13 3.516 -2.696 3.107
C14 -1.038 3.833 2.612
C15 -0.002 -2.938 -1.646
H16 -2.396 1.775 -1.072
H17 1.422 -1.418 0.827
H18 1.763 -1.552 -0.516
H19 -0.653 0.140 -1.041
H20 1.535 0.230 -2.165
H21 -0.438 -1.665 1.023
H22 -2.015 -0.122 -2.103
H23 -0.197 2.459 0.383
H24 1.559 -1.688 0.351
H25 1.928 -0.117 3.152

Bond to hydrogen, length, relaxed length, force on H away from its neighbour:
C5–H16 1.219 1.079 -3.027
C6–H17 1.048 1.082 1.295
C8–H18 1.166 1.089 -1.981
C8–H19 1.130 1.090 -1.035
C10–H20 1.204 1.093 -2.645
C10–H21 1.156 1.091 -1.923
O12–H22 1.039 0.964 -2.912
O13–H23 1.024 0.961 -2.483
C14–H24 1.175 1.082 -2.300
C15–H25 1.225 1.078 -3.696

## C/C(=C\[S@](C)=O)[Si](C)(C)C

Energy above the relaxed shape: 0.161 eV

Positions:
C1 -1.302 0.704 1.392
C2 -0.173 0.087 0.603
C3 1.112 0.250 0.941
S4 1.710 1.111 2.382
C5 2.125 2.635 1.517
O6 2.997 0.467 2.737
Si7 -0.612 -0.921 -0.923
C8 -1.643 -2.384 -0.387
C9 -1.618 0.165 -2.064
C10 0.939 -1.501 -1.776
H11 -1.725 1.547 0.844
H12 -0.981 1.061 2.369
H13 -2.109 -0.014 1.537
H14 1.939 -0.188 0.387
H15 2.818 2.398 0.712
H16 1.212 3.085 1.131
H17 2.646 3.359 2.314
H18 -2.558 -2.068 0.115
H19 -1.933 -2.983 -1.252
H20 -1.089 -3.027 0.297
H21 -1.040 1.028 -2.397
H22 -1.934 -0.390 -2.948
H23 -2.517 0.533 -1.567
H24 1.553 -2.121 -1.121
H25 1.548 -0.664 -2.119
H26 0.680 -2.102 -2.651

Forces:
C1 0.007 -0.014 0.002
C2 -0.023 0.001 0.013
C3 0.053 0.013 -0.045
S4 0.055 0.054 0.071
C5 1.043 1.446 1.643
O6 -0.020 -0.012 -0.001
Si7 -0.021 0.000 -0.005
C8 -0.019 0.005 -0.023
C9 -0.003 -0.015 0.004
C10 0.001 -0.029 -0.018
H11 -0.002 0.006 -0.002
H12 0.000 0.005 -0.006
H13 0.001 0.000 0.000
H14 -0.020 0.009 0.014
H15 0.052 0.054 0.053
H16 0.022 0.066 0.051
H17 -1.164 -1.624 -1.790
H18 0.007 -0.002 -0.003
H19 0.005 0.008 0.017
H20 0.011 -0.010 0.011
H21 0.003 0.009 -0.005
H22 0.007 0.003 0.004
H23 -0.003 0.003 0.000
H24 -0.003 0.006 0.001
H25 0.007 0.006 0.001
H26 0.001 0.015 0.015

Bond to hydrogen, length, relaxed length, force on H away from its neighbour:
C1–H11 1.091 1.091 0.006
C1–H12 1.089 1.089 -0.004
C1–H13 1.090 1.090 -0.001
C3–H14 1.088 1.088 -0.026
C5–H15 1.088 1.088 -0.018
C5–H16 1.089 1.089 -0.009
C5–H17 1.196 1.088 -2.683
C8–H18 1.090 1.090 -0.008
C8–H19 1.091 1.091 -0.019
C8–H20 1.090 1.090 0.018
C9–H21 1.091 1.091 0.010
C9–H22 1.091 1.091 -0.007
C9–H23 1.091 1.091 0.003
C10–H24 1.091 1.091 -0.004
C10–H25 1.090 1.090 0.008
C10–H26 1.093 1.093 -0.020